## Conformers of CC(=O)OCOCCF (computed, gas phase, atoms numbered as in the SMILES, hydrogens last, machine-learned potential, ±0.1 kcal/mol)

conformer,shape,relative energy (kcal/mol)
1,C1-C2-O4-C5 -178°; C2-O4-C5-O6 -101°; O4-C5-O6-C7 73°; C5-O6-C7-C8 68°; O6-C7-C8-F9 63°,0.00
2,C1-C2-O4-C5 179°; C2-O4-C5-O6 -180°; O4-C5-O6-C7 -72°; C5-O6-C7-C8 179°; O6-C7-C8-F9 -72°,0.62
3,C1-C2-O4-C5 -179°; C2-O4-C5-O6 -176°; O4-C5-O6-C7 -74°; C5-O6-C7-C8 -96°; O6-C7-C8-F9 69°,0.68
4,C1-C2-O4-C5 -171°; C2-O4-C5-O6 156°; O4-C5-O6-C7 -85°; C5-O6-C7-C8 68°; O6-C7-C8-F9 -81°,0.75

18
CC(=O)OCOCCF conformer 1, 0.00 kcal/mol
C 0.6417 0.7693 2.7955
C 0.0435 0.1145 1.5884
O 0.2036 -1.0354 1.2669
O -0.7069 0.9956 0.8935
C -1.3862 0.5027 -0.2732
O -0.7213 0.8398 -1.4339
C 0.4833 0.1319 -1.6935
C 0.2876 -1.3283 -2.0042
F -0.4576 -1.4722 -3.1632
H 1.2222 1.6365 2.4884
H 1.2699 0.0592 3.3203
H -0.1543 1.1215 3.4481
H -1.5286 -0.5694 -0.1563
H -2.3312 1.0321 -0.2969
H 0.9179 0.6296 -2.5569
H 1.1775 0.2211 -0.8545
H -0.2229 -1.8573 -1.2029
H 1.2616 -1.7913 -2.1656

18
CC(=O)OCOCCF conformer 2, 0.62 kcal/mol
C 0.1762 1.8554 -2.6574
C 0.9873 1.4332 -1.4704
O 2.0141 1.9455 -1.1023
O 0.4293 0.3809 -0.8453
C 1.1706 -0.0958 0.2924
O 0.4942 -1.1673 0.8246
C -0.7027 -0.7999 1.4884
C -1.3585 -2.0425 2.0130
F -1.9010 -2.7757 0.9741
H -0.8364 2.1018 -2.3459
H 0.6449 2.7138 -3.1242
H 0.1124 1.0317 -3.3652
H 1.2746 0.7285 1.0020
H 2.1462 -0.4403 -0.0362
H -0.4727 -0.1351 2.3292
H -1.3791 -0.2852 0.8038
H -2.1668 -1.7769 2.6940
H -0.6328 -2.6720 2.5254

18
CC(=O)OCOCCF conformer 3, 0.68 kcal/mol
C -2.2605 -2.1686 0.9869
C -1.2878 -1.7919 -0.0898
O -1.3371 -2.1533 -1.2381
O -0.3289 -0.9760 0.3829
C 0.6298 -0.5455 -0.6045
O 1.5930 0.1939 0.0494
C 1.1675 1.4889 0.4461
C 1.5572 2.5329 -0.5631
F 0.8250 2.3633 -1.7308
H -2.8058 -1.2818 1.3048
H -2.9533 -2.9082 0.6028
H -1.7274 -2.5572 1.8512
H 1.1127 -1.4160 -1.0365
H 0.1034 0.0239 -1.3689
H 0.0896 1.5056 0.6154
H 1.6642 1.7120 1.3902
H 2.6117 2.4468 -0.8200
H 1.3466 3.5310 -0.1781

18
CC(=O)OCOCCF conformer 4, 0.75 kcal/mol
C -2.3309 1.4021 0.4163
C -1.8501 0.0630 -0.0508
O -2.3255 -0.5782 -0.9525
O -0.7821 -0.3414 0.6639
C -0.1252 -1.5204 0.1764
O 1.1792 -1.5044 0.6286
C 2.0870 -0.7712 -0.1746
C 1.8732 0.7220 -0.1934
F 0.8579 1.0644 -1.0801
H -1.6269 2.1560 0.0666
H -3.3126 1.6011 0.0020
H -2.3547 1.4407 1.5021
H -0.1927 -1.5321 -0.9113
H -0.6127 -2.3910 0.6057
H 3.0683 -0.9712 0.2520
H 2.0698 -1.1453 -1.2028
H 2.7805 1.2156 -0.5408
H 1.5973 1.0902 0.7926